Isomers, computed (isolated molecules, 298.15 K)

**C10H12ClNO4 (±0.3 kcal/mol)**

isomer                                        enthalpy above the lowest of these (kcal/mol)
O=[N+]([O-])c1ccc([C@@H](O)[C@H](O)CCCl)cc1   0.1
O=[N+]([O-])c1ccc([C@@H](O)[C@@H](O)CCCl)cc1  0.0

**C6H8F2O (±0.19 kcal/mol)**

isomer             enthalpy above the lowest of these (kcal/mol)
CC(=O)C/C=C\C(F)F  2.2
CC(=O)C/C=C/C(F)F  0.0

**C6H10ClNO (±0.4 kcal/mol)**

isomer                enthalpy above the lowest of these (kcal/mol)
C=C[C@@H]1CN(Cl)CCO1  44.1
CO[C@@H](Cl)CCCC#N    6.4
C/N=C(\Cl)CCC(C)=O    0.0

**C9H13NO2 (±0.5 kcal/mol)**

isomer                   enthalpy above the lowest of these (kcal/mol)
Cc1ccc(O)cc1N(C)CO       12.1
COc1cccc([C@@H](C)CO)n1  7.6
CCOc1cccc(OCC)n1         7.3
CCc1ccc(N)c(CO)c1O       0.0

**C7H9F3N2O2S (±0.7 kcal/mol)**

isomer                            enthalpy above the lowest of these (kcal/mol)
CNc1[nH]cc(S(C)(=O)=O)c1C(F)(F)F  17.0
C[C@@](CO)(OC(F)(F)F)c1scnc1N     0.0

**C7H13NO2 (±0.2 kcal/mol)**

isomer                             enthalpy above the lowest of these (kcal/mol)
CC(C)[C@@H]1CC[C@@H]1[N+](=O)[O-]  1.5
CC(C)[C@@H]1CC[C@H]1[N+](=O)[O-]   0.0